**Heats of reaction, calculated (isolated molecules, 298.15 K, ±0.03 eV)**

reaction: type | heat of reaction (eV) | ΔG (eV) | log10 K
- C#CC1CCC(Cl)C(S)N1 + hydrogen chloride, Cl ⇌ C#CC1CCCC(S)N1 + chlorine, ClCl: reverse of the chlorination of a saturated carbon | 1.289 | 1.267 | -21.4
- C=CC1CCCC(S)N1 ⇌ C#CC1CCCC(S)N1 + hydrogen, [H][H]: reverse of the hydrogenation of the C#C bond to C=C | 1.805 | 1.428 | -24.1
- C#CC1(Cl)CCCC(S)N1 + hydrogen chloride, Cl ⇌ C#CC1CCCC(S)N1 + chlorine, ClCl: reverse of the chlorination of a saturated carbon | 1.413 | 1.385 | -23.4
- acetylene, C#C + CC1CCCC(S)N1 ⇌ C#CC1CCCC(S)N1 + methane, C: reverse of the exchange of groups with methane | -0.205 | -0.206 | 3.5
- CC=CF + hydrogen chloride, Cl ⇌ CC(Cl)CF: reverse of the loss of hydrogen chloride | -0.643 | -0.173 | 2.9
- FCC(Cl)CCl + hydrogen chloride, Cl ⇌ CC(Cl)CF + chlorine, ClCl: reverse of the chlorination of a saturated carbon | 1.138 | 1.115 | -18.8
- C=CCF + hydrogen chloride, Cl ⇌ CC(Cl)CF: reverse of the loss of hydrogen chloride | -0.784 | -0.326 | 5.5
- CC(Cl)C(F)Cl + hydrogen chloride, Cl ⇌ CC(Cl)CF + chlorine, ClCl: reverse of the chlorination of a saturated carbon | 1.279 | 1.249 | -21.1
- chloroethane, CCCl + CCF ⇌ CC(Cl)CF + methane, C: reverse of the exchange of groups with methane | -0.179 | -0.087 | 1.5
- CC(O)CF + hydrogen chloride, Cl ⇌ CC(Cl)CF + water, O: reverse of the exchange of chlorine for hydroxyl | -0.160 | -0.186 | 3.1
- CC(C)C(Cl)CCC(N)=O ⇌ CC(C)C=CCC(N)=O + hydrogen chloride, Cl: reverse of the addition of hydrogen chloride to the C=C bond | 0.704 | 0.217 | -3.7
- CC(C)CC(Cl)CC(N)=O ⇌ CC(C)C=CCC(N)=O + hydrogen chloride, Cl: reverse of the addition of hydrogen chloride to the C=C bond | 0.666 | 0.172 | -2.9
- acetamide, CC(N)=O + CC=CC(C)C ⇌ CC(C)C=CCC(N)=O + methane, C: reverse of the exchange of groups with methane | -0.127 | 0.013 | -0.2
- CC(C)C(O)CCC(N)=O ⇌ CC(C)C=CCC(N)=O + water, O: reverse of the addition of water to the C=C bond | 0.511 | -0.035 | 0.6
- CC(C)C(Br)CCC(N)=O ⇌ CC(C)C=CCC(N)=O + hydrogen bromide, Br: reverse of the addition of hydrogen bromide to the C=C bond | 0.810 | 0.309 | -5.2
- CC(C)CC(Br)CC(N)=O ⇌ CC(C)C=CCC(N)=O + hydrogen bromide, Br: reverse of the addition of hydrogen bromide to the C=C bond | 0.753 | 0.253 | -4.3
- CC(C=CCC(N)=O)CCl + hydrogen chloride, Cl ⇌ CC(C)C=CCC(N)=O + chlorine, ClCl: reverse of the chlorination of a saturated carbon | 1.308 | 1.262 | -21.3
- CC(C)C=CCC(=O)O + ammonia, N ⇌ CC(C)C=CCC(N)=O + water, O: reverse of the hydrolysis of the C(=O)-N bond | -0.063 | -0.075 | 1.3
- NC=C1CC=CCC1C1CC1 ⇌ NC=C=CC1CC1 + 1,3-butadiene, C=CC=C: reverse of the Diels-Alder reaction with 1,3-butadiene | 2.300 | 1.632 | -27.6
- C=C=CN + methylcyclopropane, CC1CC1 ⇌ NC=C=CC1CC1 + methane, C: reverse of the exchange of groups with methane | -0.239 | -0.172 | 2.9
- NC=C=CC1(Cl)CC1 + hydrogen chloride, Cl ⇌ NC=C=CC1CC1 + chlorine, ClCl: reverse of the chlorination of a saturated carbon | 1.257 | 1.224 | -20.7
- NC=C(Br)C(Br)C1CC1 ⇌ NC=C=CC1CC1 + bromine, BrBr: reverse of the addition of bromine to the C=C bond | 1.952 | 1.430 | -24.2
- NC(Br)C=CC1CC1 ⇌ NC=C=CC1CC1 + hydrogen bromide, Br: reverse of the addition of hydrogen bromide to the C=C bond | 1.336 | 0.848 | -14.3
- CCCC=C=CN ⇌ NC=C=CC1CC1 + hydrogen, [H][H]: reverse of the opening of the three-membered ring with hydrogen | 1.530 | 1.200 | -20.3
- CC(C)C=C=CN ⇌ NC=C=CC1CC1 + hydrogen, [H][H]: reverse of the opening of the three-membered ring with hydrogen | 1.620 | 1.272 | -21.5
- NC=CCC1CC1 ⇌ NC=C=CC1CC1 + hydrogen, [H][H]: reverse of the hydrogenation of the C=C bond | 1.799 | 1.379 | -23.3
- CN(CCl)c1cnno1 + hydrogen chloride, Cl ⇌ CN(C)c1cnno1 + chlorine, ClCl: reverse of the chlorination of a saturated carbon | 1.335 | 1.306 | -22.1
- CN(C)c1onnc1Cl + hydrogen chloride, Cl ⇌ CN(C)c1cnno1 + chlorine, ClCl: reverse of the chlorination of the aromatic ring | 0.983 | 0.960 | -16.2
- CN(C)c1onnc1[N+](=O)[O-] + water, O ⇌ CN(C)c1cnno1 + nitric acid, O[N+](=O)[O-]: reverse of the nitration of the aromatic ring with nitric acid | 0.975 | 0.920 | -15.6
- CBC(C)(C)C + acetaldehyde, CC=O ⇌ CC(C)(C)BCC=O + methane, C: reverse of the exchange of groups with methane | -0.125 | -0.016 | 0.3
- CC(C)(C)BC(Cl)C=O + hydrogen chloride, Cl ⇌ CC(C)(C)BCC=O + chlorine, ClCl: reverse of the chlorination of a saturated carbon | 1.184 | 1.145 | -19.3
- CC(C)(C)BCC(O)O ⇌ CC(C)(C)BCC=O + water, O: reverse of the hydration of the carbonyl group | 0.248 | -0.263 | 4.4
- CN=CCBC(C)(C)C + water, O ⇌ CC(C)(C)BCC=O + methylamine, CN: reverse of the imine formation with methylamine | 0.167 | 0.103 | -1.7
- CC(C)(C)BCC(O)C#N ⇌ CC(C)(C)BCC=O + hydrogen cyanide, C#N: reverse of the addition of hydrogen cyanide to the carbonyl group | 0.510 | 0.022 | -0.4
- CC(C)(BCC=O)CCl + hydrogen chloride, Cl ⇌ CC(C)(C)BCC=O + chlorine, ClCl: reverse of the chlorination of a saturated carbon | 1.276 | 1.242 | -21.0
- CC(C)(C)BCC(=O)O + water, O ⇌ CC(C)(C)BCC=O + hydrogen peroxide, OO: reverse of the oxidation of the C(=O)-H group with hydrogen peroxide | 3.833 | 3.769 | -63.7
- O=[N+]([O-])c1ccnc(O)c1Cl + water, O ⇌ Oc1ncccc1Cl + nitric acid, O[N+](=O)[O-]: reverse of the nitration of the aromatic ring with nitric acid | 0.927 | 0.874 | -14.8
- O=[N+]([O-])c1ccc(Cl)c(O)n1 + water, O ⇌ Oc1ncccc1Cl + nitric acid, O[N+](=O)[O-]: reverse of the nitration of the aromatic ring with nitric acid | 1.195 | 1.139 | -19.3
- Oc1nc(Cl)ccc1Cl + hydrogen chloride, Cl ⇌ Oc1ncccc1Cl + chlorine, ClCl: reverse of the chlorination of the aromatic ring | 1.287 | 1.266 | -21.4
- Oc1nccc(Cl)c1Cl + hydrogen chloride, Cl ⇌ Oc1ncccc1Cl + chlorine, ClCl: reverse of the chlorination of the aromatic ring | 1.181 | 1.157 | -19.6
- ethane, CC + CCC1CCOCC1 ⇌ CC(C)C1CCOCC1 + methane, C: reverse of the exchange of groups with methane | -0.146 | -0.100 | 1.7
- CC(C)(Cl)C1CCOCC1 + hydrogen chloride, Cl ⇌ CC(C)C1CCOCC1 + chlorine, ClCl: reverse of the chlorination of a saturated carbon | 1.436 | 1.386 | -23.4
- CC(C)C1CCOC(Cl)C1 + hydrogen chloride, Cl ⇌ CC(C)C1CCOCC1 + chlorine, ClCl: reverse of the chlorination of a saturated carbon | 1.498 | 1.470 | -24.8
- O=[N+]([O-])c1c(S)n[nH]c1S + water, O ⇌ Sc1cc(S)[nH]n1 + nitric acid, O[N+](=O)[O-]: reverse of the nitration of the aromatic ring with nitric acid | 1.244 | 1.141 | -19.3
- Sc1n[nH]c(S)c1Cl + hydrogen chloride, Cl ⇌ Sc1cc(S)[nH]n1 + chlorine, ClCl: reverse of the chlorination of the aromatic ring | 1.127 | 1.115 | -18.8
- CC(F)(F)F + CO[SiH3] ⇌ FC(F)(F)CO[SiH3] + methane, C: reverse of the exchange of groups with methane | -0.024 | 0.050 | -0.8
- FC(F)(F)C(Cl)O[SiH3] + hydrogen chloride, Cl ⇌ FC(F)(F)CO[SiH3] + chlorine, ClCl: reverse of the chlorination of a saturated carbon | 1.184 | 1.146 | -19.4
- CCO[SiH3] + fluoroform, FC(F)F ⇌ FC(F)(F)CO[SiH3] + methane, C: reverse of the exchange of groups with methane | -0.239 | -0.155 | 2.6
- N=C=NC(Cl)c1cccs1 + hydrogen chloride, Cl ⇌ N=C=NCc1cccs1 + chlorine, ClCl: reverse of the chlorination of a saturated carbon | 1.228 | 1.189 | -20.1
- N=C=NCc1sccc1Cl + hydrogen chloride, Cl ⇌ N=C=NCc1cccs1 + chlorine, ClCl: reverse of the chlorination of the aromatic ring | 1.235 | 1.202 | -20.3
- N=C=NCc1ccc([N+](=O)[O-])s1 + water, O ⇌ N=C=NCc1cccs1 + nitric acid, O[N+](=O)[O-]: reverse of the nitration of the aromatic ring with nitric acid | 1.098 | 1.032 | -17.4
- N=C=NCc1ccc(Cl)s1 + hydrogen chloride, Cl ⇌ N=C=NCc1cccs1 + chlorine, ClCl: reverse of the chlorination of the aromatic ring | 1.062 | 1.038 | -17.6
- CN=C=N + 2-methylthiophene, Cc1cccs1 ⇌ N=C=NCc1cccs1 + methane, C: reverse of the exchange of groups with methane | -0.147 | -0.029 | 0.5
- N=C=NCc1cc([N+](=O)[O-])cs1 + water, O ⇌ N=C=NCc1cccs1 + nitric acid, O[N+](=O)[O-]: reverse of the nitration of the aromatic ring with nitric acid | 1.197 | 1.125 | -19.0
- CCC(C)(CCl)B(O)O + hydrogen chloride, Cl ⇌ CCC(C)(C)B(O)O + chlorine, ClCl: reverse of the chlorination of a saturated carbon | 1.309 | 1.270 | -21.5
- ethane, CC + CCC(C)B(O)O ⇌ CCC(C)(C)B(O)O + methane, C: reverse of the exchange of groups with methane | -0.166 | -0.104 | 1.8
- CC(C)(CCCl)B(O)O + hydrogen chloride, Cl ⇌ CCC(C)(C)B(O)O + chlorine, ClCl: reverse of the chlorination of a saturated carbon | 1.272 | 1.225 | -20.7